Bond dissociation enthalpies of C=Cc1ccc2ccc(C)cc2n1 (calculated, isolated molecules, 298.15 K, ±0.6 kcal/mol):

| bond | radicals formed | bond dissociation enthalpy (kcal/mol) |
| --- | --- | --- |
| C-C | [CH]=C (vinyl radical) + Cc1ccc2cc[c]nc2c1 | 111.2 |
| C-C | C=Cc1ccc2cc[c]cc2n1 + [CH3] (methyl radical) | 103.7 |
| C-H | [CH]=Cc1ccc2ccc(C)cc2n1 + [H] (hydrogen atom) | 110.7 |
| C-H | C=[C]c1ccc2ccc(C)cc2n1 + [H] (hydrogen atom) | 105.3 |
| C-H | C=Cc1[c]cc2ccc(C)cc2n1 + [H] (hydrogen atom) | 112.2 |
| C-H | C=Cc1c[c]c2ccc(C)cc2n1 + [H] (hydrogen atom) | 112.3 |
| C-H | C=Cc1ccc2[c]cc(C)cc2n1 + [H] (hydrogen atom) | 112.7 |
| C-H | C=Cc1ccc2c[c]c(C)cc2n1 + [H] (hydrogen atom) | 112.9 |
| C-H | [CH2]c1ccc2ccc(C=C)nc2c1 + [H] (hydrogen atom) | 89.1 |
| C-H | C=Cc1ccc2ccc(C)[c]c2n1 + [H] (hydrogen atom) | 114.8 |